Bond lengths and angles, calculated (isolated molecules, atoms numbered as in the SMILES, hydrogens last)

CN(C)/C=C/C=C/[Si](C)(C)C

bond	length (Å)
C1-N2	1.444
N2-C3	1.449
N2-C4	1.376
C4=C5	1.351
C5-C6	1.447
C6=C7	1.349
C7-Si8	1.853
Si8-C9	1.871
Si8-C10	1.870
Si8-C11	1.871
C1-H12	1.088
C1-H13	1.097
C1-H14	1.088
C3-H15	1.088
C3-H16	1.088
C3-H17	1.097
C4-H18	1.085
C5-H19	1.082
C6-H20	1.088
C7-H21	1.090
C9-H22	1.091
C9-H23	1.091
C9-H24	1.091
C10-H25	1.091
C10-H26	1.091
C10-H27	1.091
C11-H28	1.092
C11-H29	1.091
C11-H30	1.091

angle	value (degrees)
C1-N2-C3	114.7
C1-N2-C4	117.3
C3-N2-C4	116.3
N2-C4-C5	127.4
C4-C5-C6	121.1
C5-C6-C7	125.7
C6-C7-Si8	124.0
C7-Si8-C9	110.1
C7-Si8-C10	109.5
C7-Si8-C11	109.8
C9-Si8-C10	109.5
C9-Si8-C11	108.5
C10-Si8-C11	109.5

CN(C)/C=C\C=C/[Si](C)(C)C

bond	length (Å)
C1-N2	1.449
N2-C3	1.443
N2-C4	1.375
C4=C5	1.357
C5-C6	1.449
C6=C7	1.353
C7-Si8	1.865
Si8-C9	1.870
Si8-C10	1.873
Si8-C11	1.872
C1-H12	1.096
C1-H13	1.089
C1-H14	1.088
C3-H15	1.096
C3-H16	1.087
C3-H17	1.088
C4-H18	1.084
C5-H19	1.083
C6-H20	1.081
C7-H21	1.088
C9-H22	1.091
C9-H23	1.091
C9-H24	1.091
C10-H25	1.092
C10-H26	1.090
C10-H27	1.091
C11-H28	1.092
C11-H29	1.091
C11-H30	1.090

angle	value (degrees)
C1-N2-C3	114.6
C1-N2-C4	116.3
C3-N2-C4	121.2
N2-C4-C5	132.4
C4-C5-C6	131.5
C5-C6-C7	124.3
C6-C7-Si8	128.1
C7-Si8-C9	107.2
C7-Si8-C10	111.4
C7-Si8-C11	111.2
C9-Si8-C10	108.5
C9-Si8-C11	108.9
C10-Si8-C11	109.5

CN(C)/C=C\C=C\[Si](C)(C)C

bond	length (Å)
C1-N2	1.443
N2-C3	1.449
N2-C4	1.376
C4=C5	1.356
C5-C6	1.450
C6=C7	1.351
C7-Si8	1.853
Si8-C9	1.871
Si8-C10	1.871
Si8-C11	1.870
C1-H12	1.088
C1-H13	1.087
C1-H14	1.097
C3-H15	1.096
C3-H16	1.089
C3-H17	1.088
C4-H18	1.083
C5-H19	1.084
C6-H20	1.082
C7-H21	1.090
C9-H22	1.091
C9-H23	1.090
C9-H24	1.091
C10-H25	1.091
C10-H26	1.091
C10-H27	1.091
C11-H28	1.091
C11-H29	1.091
C11-H30	1.091

angle	value (degrees)
C1-N2-C3	114.5
C1-N2-C4	120.9
C3-N2-C4	116.1
N2-C4-C5	132.3
C4-C5-C6	131.7
C5-C6-C7	123.5
C6-C7-Si8	123.9
C7-Si8-C9	109.9
C7-Si8-C10	110.0
C7-Si8-C11	109.4
C9-Si8-C10	108.5
C9-Si8-C11	109.5
C10-Si8-C11	109.5

CN(C)/C=C/C=C/c1ccc(C#N)cc1

bond	length (Å)
C1-N2	1.449
N2-C3	1.445
N2-C4	1.372
C4=C5	1.353
C5-C6	1.440
C6=C7	1.348
C7-C8	1.458
C8:C9	1.401
C9:C10	1.385
C10:C11	1.395
C11-C12	1.432
C12#N13	1.159
C11:C14	1.399
C14:C15	1.382
C15:C8	1.404
C1-H16	1.088
C1-H17	1.096
C1-H18	1.088
C3-H19	1.097
C3-H20	1.088
C3-H21	1.087
C4-H22	1.084
C5-H23	1.082
C6-H24	1.085
C7-H25	1.085
C9-H26	1.082
C10-H27	1.080
C14-H28	1.080
C15-H29	1.080

angle	value (degrees)
C1-N2-C3	114.9
C1-N2-C4	116.4
C3-N2-C4	117.4
N2-C4-C5	127.1
C4-C5-C6	121.3
C5-C6-C7	124.1
C6-C7-C8	126.4
C7-C8-C9	118.8
C7-C8-C15	123.4
C9-C8-C15	117.8
C8-C9-C10	121.6
C9-C10-C11	119.7
C10-C11-C12	120.2
C10-C11-C14	119.6

CN(C)/C=C/C=C\c1ccc(C#N)cc1

bond	length (Å)
C1-N2	1.444
N2-C3	1.449
N2-C4	1.370
C4=C5	1.354
C5-C6	1.443
C6=C7	1.351
C7-C8	1.466
C8:C9	1.401
C9:C10	1.386
C10:C11	1.396
C11-C12	1.433
C12#N13	1.159
C11:C14	1.397
C14:C15	1.384
C15:C8	1.402
C1-H16	1.097
C1-H17	1.087
C1-H18	1.088
C3-H19	1.088
C3-H20	1.088
C3-H21	1.096
C4-H22	1.084
C5-H23	1.080
C6-H24	1.085
C7-H25	1.083
C9-H26	1.080
C10-H27	1.080
C14-H28	1.080
C15-H29	1.082

angle	value (degrees)
C1-N2-C3	115.2
C1-N2-C4	117.8
C3-N2-C4	117.0
N2-C4-C5	127.0
C4-C5-C6	120.5
C5-C6-C7	128.2
C6-C7-C8	127.3
C7-C8-C9	122.8
C7-C8-C15	119.2
C9-C8-C15	118.1
C8-C9-C10	121.1
C9-C10-C11	120.0
C10-C11-C12	120.1
C10-C11-C14	119.8

CN(C)/C=C\C=C/c1ccc(C#N)cc1

bond	length (Å)
C1-N2	1.447
N2-C3	1.443
N2-C4	1.369
C4=C5	1.358
C5-C6	1.446
C6=C7	1.353
C7-C8	1.465
C8:C9	1.402
C9:C10	1.385
C10:C11	1.397
C11-C12	1.433
C12#N13	1.159
C11:C14	1.396
C14:C15	1.386
C15:C8	1.402
C1-H16	1.089
C1-H17	1.087
C1-H18	1.096
C3-H19	1.087
C3-H20	1.096
C3-H21	1.089
C4-H22	1.083
C5-H23	1.081
C6-H24	1.080
C7-H25	1.083
C9-H26	1.082
C10-H27	1.080
C14-H28	1.080
C15-H29	1.080

angle	value (degrees)
C1-N2-C3	115.1
C1-N2-C4	117.5
C3-N2-C4	122.2
N2-C4-C5	132.0
C4-C5-C6	130.0
C5-C6-C7	126.4
C6-C7-C8	127.7
C7-C8-C9	119.0
C7-C8-C15	122.9
C9-C8-C15	118.1
C8-C9-C10	121.4
C9-C10-C11	119.7
C10-C11-C12	120.2
C10-C11-C14	119.8